A relaxed molecule, calculated positions (Å). Atoms in the order of the SMILES, hydrogens last

26
C10H12ClNO2
C 0.242 2.143 3.712
C 0.006 1.368 2.447
C -1.220 0.750 2.199
C -1.454 0.057 1.022
C -0.456 -0.041 0.051
N -0.739 -0.722 -1.159
C 0.375 -1.314 -1.872
C -0.094 -2.474 -2.734
Cl -0.816 -3.764 -1.736
C 1.012 -0.306 -2.839
O 2.092 -0.483 -3.328
O 0.244 0.746 -3.124
C 0.774 0.569 0.283
C 0.991 1.262 1.472
H 1.295 2.130 3.988
H -0.330 1.727 4.539
H -0.056 3.185 3.594
H -2.005 0.805 2.943
H -2.411 -0.418 0.853
H -1.479 -1.397 -1.022
H 1.164 -1.664 -1.201
H 0.750 -2.900 -3.267
H -0.858 -2.157 -3.442
H -0.550 0.655 -2.565
H 1.570 0.518 -0.446
H 1.955 1.725 1.635

Bonds of each atom but hydrogen, with their lengths:
C1: C2 1.502, H15 1.089, H16 1.088, H17 1.090
C2: C1 1.502, C3 1.395, C14 1.390
C3: C2 1.395, C4 1.386, H18 1.083
C4: C3 1.386, C5 1.396, H19 1.082
C5: C4 1.396, N6 1.417, C13 1.392
N6: C5 1.417, C7 1.449, H20 1.011
C7: N6 1.449, C8 1.519, C10 1.535, H21 1.093
C8: C7 1.519, Cl9 1.784, H22 1.085, H23 1.089
Cl9: C8 1.784
C10: C7 1.535, O11 1.199, O12 1.333
O11: C10 1.199
O12: C10 1.333, H24 0.975
C13: C5 1.392, C14 1.393, H25 1.081
C14: C2 1.390, C13 1.393, H26 1.082

Double bond: C10=O11
Aromatic bonds: C2:C3, C2:C14, C3:C4, C4:C5, C5:C13, C13:C14

SMILES: Cc1ccc(N[C@@H](CCl)C(=O)O)cc1